Computed conformers (gas phase, atoms numbered as in the SMILES, hydrogens last, ±0.4 kJ/mol)

CC(=O)Nc1c(O)cccc1CNc1ncnc2ccccc12:

conformer	shape	energy above the lowest (kJ/mol)
1	C1-C2-N4-C5 172°; C2-N4-C5-C6 45°; C5-C6-O7-H28 -38°; C10-C11-C12-N13 -119°; C11-C12-N13-C14 -117°; hydrogen bond N4-H···N15 2.25 Å; hydrogen bond O7-H···O3 1.66 Å	0.00
2	C1-C2-N4-C5 173°; C2-N4-C5-C6 43°; C5-C6-O7-H28 -35°; C10-C11-C12-N13 112°; C11-C12-N13-C14 175°; hydrogen bond O7-H···O3 1.67 Å	8.46
3	C1-C2-N4-C5 -18°; C2-N4-C5-C6 88°; C5-C6-O7-H28 9°; C10-C11-C12-N13 73°; C11-C12-N13-C14 76°; hydrogen bond N4-H···N15 2.02 Å	22.15
4	C1-C2-N4-C5 169°; C2-N4-C5-C6 -103°; C5-C6-O7-H28 180°; C10-C11-C12-N13 92°; C11-C12-N13-C14 -157°; hydrogen bond N13-H···O3 1.92 Å	23.27
5	C1-C2-N4-C5 176°; C2-N4-C5-C6 46°; C5-C6-O7-H28 -37°; C10-C11-C12-N13 -7°; C11-C12-N13-C14 86°; hydrogen bond O7-H···O3 1.70 Å	24.13

OC[C@@H](Cc1ccc(C(F)(F)F)cc1)C1CC1:

conformer	shape	energy above the lowest (kJ/mol)
1	H18-O1-C2-C3 -175°; O1-C2-C3-C4 -58°; C2-C3-C4-C5 -59°; C3-C4-C5-C6 100°; C7-C8-C9-F10 -120°	0.00
2	H18-O1-C2-C3 180°; O1-C2-C3-C4 62°; C2-C3-C4-C5 -171°; C3-C4-C5-C6 75°; C7-C8-C9-F10 -60°	1.13
3	H18-O1-C2-C3 73°; O1-C2-C3-C4 60°; C2-C3-C4-C5 -171°; C3-C4-C5-C6 79°; C7-C8-C9-F10 88°	2.66
4	H18-O1-C2-C3 -78°; O1-C2-C3-C4 62°; C2-C3-C4-C5 66°; C3-C4-C5-C6 87°; C7-C8-C9-F10 99°	6.04
5	H18-O1-C2-C3 -56°; O1-C2-C3-C4 -60°; C2-C3-C4-C5 -65°; C3-C4-C5-C6 99°; C7-C8-C9-F10 -100°	6.07